Tautomers (calculated, isolated molecules, 298.15 K, machine-learned potential, ±0.02 eV):

tautomer A: tautomer B, ΔH (A to B) (eV), ΔG (A to B) (eV)
CCN1CCC=C1O: CCN1CCCC1=O, -1.223, -1.238
CN(C)C1C=C(O)N(C#N)C1: CN(C)C1CC(=O)N(C#N)C1, -0.994, -0.987
CN(C)C1C=C(O)N(C=O)C1: CN(C)C1CC(=O)N(C=O)C1, -0.837, -0.856